Conformers, computed (gas phase, atoms numbered as in the SMILES, hydrogens last, from a machine-learned potential, ±0.4 kJ/mol)

CC(=O)[C@@H]1C[C@@H]2N[C@@H](NO)C[C@H]21

conformer  shape                                                                                     energy above the lowest (kJ/mol)
1          C1-C2-C4-C5 -167°; N7-C8-N9-O10 -54°; C8-N9-O10-H23 45°; hydrogen bond O10-H···N7 2.15 Å  0.0
2          C1-C2-C4-C5 -169°; N7-C8-N9-O10 46°; C8-N9-O10-H23 -50°; hydrogen bond O10-H···N7 2.12 Å  2.2
3          C1-C2-C4-C5 -125°; N7-C8-N9-O10 -53°; C8-N9-O10-H23 -122°                                 3.5
4          C1-C2-C4-C5 -92°; N7-C8-N9-O10 46°; C8-N9-O10-H23 -50°; hydrogen bond O10-H···N7 2.13 Å   4.3
5          C1-C2-C4-C5 -169°; N7-C8-N9-O10 74°; C8-N9-O10-H23 -128°                                  5.2

CC(=O)[C@@H]1C[C@@H]2N[C@H](NO)C[C@@H]21

conformer  shape                                                                                       energy above the lowest (kJ/mol)
1          C1-C2-C4-C5 -179°; N7-C8-N9-O10 64°; C8-N9-O10-H23 126°                                     0.0
2          C1-C2-C4-C5 -52°; N7-C8-N9-O10 63°; C8-N9-O10-H23 125°                                      3.2
3          C1-C2-C4-C5 179°; N7-C8-N9-O10 -52°; C8-N9-O10-H23 -121°; hydrogen bond N7-H···O10 2.23 Å   4.1
4          C1-C2-C4-C5 -176°; N7-C8-N9-O10 -51°; C8-N9-O10-H23 -121°; hydrogen bond N7-H···O10 2.23 Å  4.2

COCCNC(=O)Cc1ccc(C)cc1

conformer  shape                                                                                   energy above the lowest (kJ/mol)
1          C1-O2-C3-C4 -166°; O2-C3-C4-N5 60°; C3-C4-N5-C6 82°; C4-N5-C6-O7 19°; N5-C6-C8-C9 76°   0.0
2          C1-O2-C3-C4 -165°; O2-C3-C4-N5 60°; C3-C4-N5-C6 81°; C4-N5-C6-O7 20°; N5-C6-C8-C9 78°   0.1
3          C1-O2-C3-C4 174°; O2-C3-C4-N5 -63°; C3-C4-N5-C6 -88°; C4-N5-C6-O7 -8°; N5-C6-C8-C9 -6°  0.3
4          C1-O2-C3-C4 -168°; O2-C3-C4-N5 60°; C3-C4-N5-C6 94°; C4-N5-C6-O7 14°; N5-C6-C8-C9 47°   0.6
5          C1-O2-C3-C4 177°; O2-C3-C4-N5 -59°; C3-C4-N5-C6 -145°; C4-N5-C6-O7 7°; N5-C6-C8-C9 81°  5.4

C=C[C@@H](N/C=C/CC(=O)O)OC(F)(F)F

conformer  shape                                                                                         energy above the lowest (kJ/mol)
1          C1-C2-C3-N4 -123°; C2-C3-N4-C5 -172°; C3-N4-C5-C6 -148°; C5-C6-C7-C8 -129°; C6-C7-C8-O9 -12°  0.0
2          C1-C2-C3-N4 -121°; C2-C3-N4-C5 -171°; C3-N4-C5-C6 -147°; C5-C6-C7-C8 112°; C6-C7-C8-O9 -116°  1.0
3          C1-C2-C3-N4 -121°; C2-C3-N4-C5 -171°; C3-N4-C5-C6 -149°; C5-C6-C7-C8 -116°; C6-C7-C8-O9 123°  1.9
4          C1-C2-C3-N4 121°; C2-C3-N4-C5 -171°; C3-N4-C5-C6 7°; C5-C6-C7-C8 -122°; C6-C7-C8-O9 -5°       4.2

C=C[C@@H](N/C=C\CC(=O)O)OC(F)(F)F

conformer  shape                                                                                                                      energy above the lowest (kJ/mol)
1          C1-C2-C3-N4 18°; C2-C3-N4-C5 64°; C3-N4-C5-C6 173°; C5-C6-C7-C8 -71°; C6-C7-C8-O9 82°; hydrogen bond N4-H···O9 2.05 Å      0.0
2          C1-C2-C3-N4 128°; C2-C3-N4-C5 -174°; C3-N4-C5-C6 -172°; C5-C6-C7-C8 70°; C6-C7-C8-O9 -82°; hydrogen bond N4-H···O9 2.04 Å  1.3
3          C1-C2-C3-N4 25°; C2-C3-N4-C5 61°; C3-N4-C5-C6 149°; C5-C6-C7-C8 68°; C6-C7-C8-O9 -86°; hydrogen bond N4-H···O9 2.12 Å      4.0
4          C1-C2-C3-N4 19°; C2-C3-N4-C5 -169°; C3-N4-C5-C6 -157°; C5-C6-C7-C8 -176°; C6-C7-C8-O9 -1°                                  10.3
5          C1-C2-C3-N4 -120°; C2-C3-N4-C5 -177°; C3-N4-C5-C6 62°; C5-C6-C7-C8 151°; C6-C7-C8-O9 10°                                   18.9

CP(C)[C@@H]1CCC[C@@]2(C(=O)O)[C@@H]1CS[C@@H]2C(C)(C)C

conformer  shape                                                                                                                                                        energy above the lowest (kJ/mol)
1          C1-P2-C4-C5 -171°; C7-C8-C9-O10 140°; C8-C9-O11-H33 -178°; S14-C15-C16-C17 55°; P2 on C4 equatorial; C9 on C8 axial; C15 on C8 equatorial; C13 on C12 axial  0.0
2          C1-P2-C4-C5 -71°; C7-C8-C9-O10 -34°; C8-C9-O11-H33 180°; S14-C15-C16-C17 172°; P2 on C4 equatorial; C9 on C8 axial; C15 on C8 equatorial; C13 on C12 axial   5.1
3          C1-P2-C4-C5 34°; C7-C8-C9-O10 139°; C8-C9-O11-H33 -178°; S14-C15-C16-C17 -65°; P2 on C4 equatorial; C9 on C8 axial; C15 on C8 equatorial; C13 on C12 axial   6.7
4          C1-P2-C4-C5 168°; C7-C8-C9-O10 140°; C8-C9-O11-H33 -178°; S14-C15-C16-C17 55°; P2 on C4 equatorial; C9 on C8 axial; C15 on C8 equatorial; C13 on C12 axial   11.1